Conformers of NC(=O)[C@]12CCNCC[C@]13CCN[C@H]3C2 (calculated, isolated molecules, atoms numbered as in the SMILES, hydrogens last, from a machine-learned potential, ±0.4 kJ/mol)

{"conformer": "1", "shape": "H16-N1-C2-O3 -178°; N1-C2-C4-C5 76°; hydrogen bond N1-H···N7 2.30 Å", "relative_energy_kj_per_mol": 0.0}
{"conformer": "2", "shape": "H16-N1-C2-O3 -170°; N1-C2-C4-C5 -93°", "relative_energy_kj_per_mol": 12.2}
{"conformer": "3", "shape": "H16-N1-C2-O3 -167°; N1-C2-C4-C5 79°", "relative_energy_kj_per_mol": 12.6}
{"conformer": "4", "shape": "H16-N1-C2-O3 -173°; N1-C2-C4-C5 -95°", "relative_energy_kj_per_mol": 12.7}
{"conformer": "5", "shape": "H16-N1-C2-O3 0°; N1-C2-C4-C5 78°", "relative_energy_kj_per_mol": 23.1}